**Geometry (calculated, isolated molecules, Å, at the energy minimum)**

29
C12H15NO
C 0.328 2.278 -1.286
H 1.597 0.448 2.037
H -2.960 2.243 -0.495
H 1.373 -2.170 -1.986
H 1.898 1.530 -0.043
H -0.508 -2.731 2.046
H -2.059 1.197 1.539
C 0.936 -1.958 0.716
H 0.613 -4.024 0.343
C -0.012 1.283 0.900
C 0.532 0.645 2.156
O -1.062 -0.642 3.365
C -1.042 2.491 -1.430
C -0.211 -0.636 2.493
N -1.561 3.032 -2.610
H 1.022 -3.893 -2.130
H 0.399 1.307 3.011
C 1.180 -3.195 -0.082
H -2.453 3.485 -2.495
C 0.070 -1.869 1.731
C 0.829 1.681 -0.135
C -1.892 2.092 -0.396
H -0.250 -2.765 -1.651
H 2.239 -3.459 -0.013
H 1.482 -1.073 0.404
H -0.918 3.626 -3.107
H 1.002 2.576 -2.078
C 0.810 -2.996 -1.551
C -1.382 1.499 0.749

Structure: CC/C=C/C(=O)Cc1ccc(N)cc1